Calculated positions (Å), relaxed molecules. Atoms in no particular order

{"atoms": ["H", "H", "H", "C", "H", "H", "H", "H", "C", "H", "C", "H", "C", "C", "C", "C", "C", "C", "S", "Cl", "H", "H"],
 "positions": [[-1.151, -1.349, 0.669], [1.099, -1.845, -3.89], [-1.035, 0.732, 2.9], [0.88, -0.338, -0.708], [-2.431, -0.275, 2.486], [3.383, -1.367, -2.685], [-2.358, 2.164, 1.426], [1.151, 0.545, 1.157], [-1.553, 0.222, 2.081], [-0.006, -1.337, 2.008], [1.241, -1.395, -2.922], [-0.098, 2.399, 0.742], [-0.578, 1.524, 0.302], [0.301, 0.26, 0.534], [2.202, -0.529, -1.005], [-0.591, -0.702, 1.345], [-1.898, 1.265, 1.028], [2.413, -1.136, -2.275], [-0.116, -0.906, -1.997], [-3.114, 0.581, -0.114], [2.996, -0.241, -0.331], [-0.736, 1.731, -0.753]]}

Bonds of each atom but hydrogen, with their lengths:
C4: C14 1.495, C15 1.368, S19 1.725
C9: H3 1.095, H5 1.087, C16 1.523, C17 1.522
C11: H2 1.077, C18 1.364, S19 1.714
C13: H12 1.091, C14 1.557, C17 1.529, H22 1.087
C14: C4 1.495, H8 1.092, C13 1.557, C16 1.542
C15: C4 1.368, C18 1.423, H21 1.081
C16: H1 1.090, C9 1.523, H10 1.089, C14 1.542
C17: H7 1.085, C9 1.522, C13 1.529, Cl20 1.803
C18: H6 1.078, C11 1.364, C15 1.423
S19: C4 1.725, C11 1.714
Cl20: C17 1.803

Aromatic bonds: C4:C15, C4:S19, C11:C18, C11:S19, C15:C18

SMILES: Cl[C@H]1CC[C@@H](c2cccs2)C1

Atoms in the order of the SMILES: Cl20, C17, C9, C16, C14, C4, C15, C18, C11, S19, C13

---

{"atoms": ["H", "C", "C", "C", "C", "H", "C", "H", "H", "C", "H", "H", "H", "C", "C", "H", "H", "C", "C", "H", "C", "H", "C", "H", "H", "O", "H"],
 "positions": [[0.295, 2.526, 2.49], [0.385, -2.738, -0.27], [1.102, 0.459, -1.149], [0.134, -1.858, 0.867], [-1.274, 0.35, -1.466], [0.307, -3.81, -0.14], [-1.132, 0.862, -2.753], [-1.277, 1.936, 1.786], [0.349, 0.528, 4.027], [1.247, 0.966, -2.435], [1.406, 0.411, 1.769], [-1.417, -0.439, 0.952], [2.234, 1.202, -2.809], [0.324, 0.414, 1.802], [0.132, 1.17, -3.242], [-1.226, -0.046, 3.32], [-0.113, -2.318, 1.819], [-0.342, -0.427, 0.736], [-0.163, 0.142, -0.65], [0.234, -2.36, -1.273], [-0.3, 0.49, 3.166], [-2.006, 1.021, -3.369], [-0.333, 1.683, 2.247], [0.247, 1.566, -4.24], [-2.26, 0.11, -1.091], [1.47, -2.129, 0.441], [1.976, 0.292, -0.535]]}

Bonds of each atom but hydrogen, with their lengths:
C2: C4 1.460, H6 1.083, H20 1.082, O26 1.433
C3: C10 1.390, C19 1.396, H27 1.081
C4: C2 1.460, H17 1.086, C18 1.514, O26 1.428
C5: C7 1.392, C19 1.394, H25 1.082
C7: C5 1.392, C15 1.390, H22 1.081
C10: C3 1.390, H13 1.082, C15 1.391
C14: H11 1.083, C18 1.512, C21 1.502, C23 1.497
C15: C7 1.390, C10 1.391, H24 1.080
C18: C4 1.514, H12 1.097, C14 1.512, C19 1.509
C19: C3 1.396, C5 1.394, C18 1.509
C21: H9 1.079, C14 1.502, H16 1.081, C23 1.506
C23: H1 1.079, H8 1.081, C14 1.497, C21 1.506
O26: C2 1.433, C4 1.428

Aromatic bonds: C3:C10, C3:C19, C5:C7, C5:C19, C7:C15, C10:C15

SMILES: c1ccc([C@H](C2CC2)[C@H]2CO2)cc1

Atoms in the order of the SMILES: C15, C10, C3, C19, C18, C14, C23, C21, C4, C2, O26, C5, C7